Enthalpies of homolysis, computed (isolated molecules, 298.15 K, ±0.5 kcal/mol)

Cc1nc([N+](=O)[O-])c[nH]1

bond  radicals formed                                      enthalpy of homolysis (kcal/mol)
C-C   [CH3] (methyl radical) + O=[N+]([O-])c1c[nH][c]n1    112.0
C-H   [CH2]c1nc([N+](=O)[O-])c[nH]1 + [H] (hydrogen atom)  91.1
C-H   Cc1nc([N+](=O)[O-])[c][nH]1 + [H] (hydrogen atom)    122.6
N-H   CC1=NC([N+](=O)[O-])=C[N]1 + [H] (hydrogen atom)     97.4
C-N   Cc1n[c]c[nH]1 + O=[N+][O-]                           76.7

Cc1ncc[nH]1

bond  radicals formed                        enthalpy of homolysis (kcal/mol)
C-C   [CH3] (methyl radical) + [c]1ncc[nH]1  109.9
C-H   [CH2]c1ncc[nH]1 + [H] (hydrogen atom)  89.9
C-H   Cc1n[c]c[nH]1 + [H] (hydrogen atom)    117.5
C-H   Cc1nc[c][nH]1 + [H] (hydrogen atom)    120.1
N-H   CC1=NC=C[N]1 + [H] (hydrogen atom)     93.1

Clc1c[nH]c(-c2ccccc2)n1

bond  radicals formed                                  enthalpy of homolysis (kcal/mol)
C-Cl  [Cl] (chlorine atom) + [c]1c[nH]c(-c2ccccc2)n1   100.1
C-C   Clc1c[nH][c]n1 + [c]1ccccc1 (phenyl radical)     125.6
C-H   Clc1[c][nH]c(-c2ccccc2)n1 + [H] (hydrogen atom)  122.0
N-H   ClC1=C[N]C(c2ccccc2)=N1 + [H] (hydrogen atom)    85.7
C-H   Clc1c[nH]c(-c2[c]cccc2)n1 + [H] (hydrogen atom)  111.4
C-H   Clc1c[nH]c(-c2c[c]ccc2)n1 + [H] (hydrogen atom)  112.9
C-H   Clc1c[nH]c(-c2cc[c]cc2)n1 + [H] (hydrogen atom)  113.1

Clc1c[nH]c(Br)n1

bond  radicals formed                           enthalpy of homolysis (kcal/mol)
C-Cl  [Cl] (chlorine atom) + Brc1n[c]c[nH]1     99.8
C-Br  Clc1c[nH][c]n1 + [Br] (bromine atom)      83.9
C-H   Clc1[c][nH]c(Br)n1 + [H] (hydrogen atom)  122.2
N-H   ClC1=C[N]C(Br)=N1 + [H] (hydrogen atom)   89.8

Clc1c[nH]c(C2CC2)n1

bond  radicals formed                               enthalpy of homolysis (kcal/mol)
C-Cl  [Cl] (chlorine atom) + [c]1c[nH]c(C2CC2)n1    100.3
C-C   Clc1c[nH][c]n1 + [CH]1CC1                     120.8
C-H   Clc1[c][nH]c(C2CC2)n1 + [H] (hydrogen atom)   122.0
N-H   ClC1=C[N]C(C2CC2)=N1 + [H] (hydrogen atom)    87.6
C-H   Clc1c[nH]c([C]2CC2)n1 + [H] (hydrogen atom)   99.7
C-H   Clc1c[nH]c(C2[CH]C2)n1 + [H] (hydrogen atom)  109.7

Clc1c[nH]c(Cl)n1

bond  radicals formed                           enthalpy of homolysis (kcal/mol)
C-Cl  [Cl] (chlorine atom) + Clc1n[c]c[nH]1     99.8
C-Cl  Clc1c[nH][c]n1 + [Cl] (chlorine atom)     99.0
C-H   Clc1[c][nH]c(Cl)n1 + [H] (hydrogen atom)  122.2
N-H   ClC1=C[N]C(Cl)=N1 + [H] (hydrogen atom)   89.1